Electron affinities of radicals, calculated (gas phase, 298.15 K, ±0.5 kcal/mol):

radical: anion; electron affinity (kcal/mol)
[O]N=Cc1nsnc1O: [O-]N=Cc1nsnc1O; 68.9
[O]c1nsnc1C=NO: [O-]c1nsnc1C=NO; 80.5